Deprotonation enthalpies (computed, gas phase, 298.15 K, from a machine-learned potential, ±0.4 kcal/mol)

C#CCCC(CN)CO:

ion formed: atom | deprotonation enthalpy (kcal/mol)
C#CCCC(CN)C[O-]: O | 368.6
[C-]#CCCC(CN)CO: C | 373.3
C#CCCC(C[NH-])CO: N | 375.4

C=C(C)C(C)CO:

C=C(C)C(C)C[O-]: O | 372.6

C=C(C)CCCO:

C=C(C)CCC[O-]: O | 374.7

C=CC(C)CO:

C=CC(C)C[O-]: O | 374.2

C=CC(CC)CO:

C=CC(CC)C[O-]: O | 373.6

C=CCCC(C=C)CO:

C=CCCC(C=C)C[O-]: O | 371.9